Electron affinities of radicals (computed, isolated molecules, 298.15 K, ±2 kJ/mol)

{"radical": "N#C[C]1CNCO1", "anion": "N#C[C-]1CNCO1", "electron_affinity_kj_per_mol": 115.8}
{"radical": "N#C[C]1CSc2nc[nH]c21", "anion": "N#C[C-]1CSc2nc[nH]c21", "electron_affinity_kj_per_mol": 153.8}
{"radical": "N#CC1C[N]CC1S", "anion": "N#CC1C[N-]CC1S", "electron_affinity_kj_per_mol": 154.1}
{"radical": "N#C[C]1Cc2c[nH]cc2CC1C(=O)O", "anion": "N#C[C-]1Cc2c[nH]cc2CC1C(=O)O", "electron_affinity_kj_per_mol": 166.8}
{"radical": "N#CC1C[N]CO1", "anion": "N#CC1C[N-]CO1", "electron_affinity_kj_per_mol": 170.4}
{"radical": "N#CC1Cc2c[nH]cc2C[C]1C(=O)O", "anion": "N#CC1Cc2c[nH]cc2C[C-]1C(=O)O", "electron_affinity_kj_per_mol": 206.3}
{"radical": "N#C[C]1CSC(Br)(Br)S1", "anion": "N#C[C-]1CSC(Br)(Br)S1", "electron_affinity_kj_per_mol": 258.6}
{"radical": "N#CC1CC2=C[N]C=C2CC1C(=O)O", "anion": "N#CC1Cc2c[n-]cc2CC1C(=O)O", "electron_affinity_kj_per_mol": 263.0}
{"radical": "N#CC1CNCC1[S]", "anion": "N#CC1CNCC1[S-]", "electron_affinity_kj_per_mol": 274.7}
{"radical": "N#CC1CSC2=C1[N]C=N2", "anion": "N#CC1CSc2nc[n-]c21", "electron_affinity_kj_per_mol": 280.0}
{"radical": "N#CC1Cc2c[nH]cc2CC1C([O])=O", "anion": "N#CC1Cc2c[nH]cc2CC1C(=O)[O-]", "electron_affinity_kj_per_mol": 373.6}